Geometry, calculated (isolated molecules, Å, at the energy minimum)

**COC(=O)[C@@H]1CCC[C@@H]1N(C)C, C9H17NO2**

Rotational constants (GHz): 1.074, 0.914, 0.613

29
COC(=O)[C@@H]1CCC[C@@H]1N(C)C
H -0.92 1.53 -1.59
C 0.08 -0.56 1.82
O 1.39 -1.71 -0.72
H 1.63 -1.78 -3.29
H 1.72 0.10 3.10
H 1.12 1.51 -0.63
O 0.74 -0.21 -2.26
H -0.10 -1.54 1.36
C 1.09 -0.58 -1.02
H -2.63 1.17 -1.44
C 1.57 -0.39 2.13
H -0.07 -2.03 -2.85
C 1.06 0.59 -0.06
C 0.66 -1.30 -3.19
C -1.73 1.39 -0.88
H -1.88 2.32 -0.32
H 3.07 0.05 0.58
C -2.58 0.02 0.86
H 2.07 -1.36 2.19
H -2.43 -0.87 1.46
H -3.46 -0.14 0.24
H 2.40 1.47 1.36
H 0.35 -0.86 -4.13
H -0.32 1.49 1.31
H -0.54 -0.48 2.70
C -0.24 0.52 0.78
C 2.16 0.47 1.00
N -1.43 0.26 -0.00
H -2.79 0.87 1.53

**CSc1cc(OCn2ncnn2)ncc1C, C9H11N5OS**

Rotational constants (GHz): 1.147, 0.199, 0.176

27
CSc1cc(OCn2ncnn2)ncc1C
C -2.45 -1.83 2.79
C -1.71 0.04 1.23
H 1.75 -1.59 -1.92
N 2.79 -0.05 -3.64
H -0.28 -2.99 1.65
H 2.72 -0.98 -0.55
C -0.46 -1.99 1.27
N 2.95 0.02 -2.33
C -2.92 2.51 0.95
H 5.09 2.06 -3.22
S -3.06 0.96 1.85
H -2.13 -2.82 3.09
H -3.47 -1.90 2.41
H -2.49 -1.19 3.67
C 4.30 1.33 -3.12
C 2.12 -0.71 -1.41
N 3.88 0.88 -1.95
H -0.89 1.49 -0.17
C 0.21 -0.34 -0.12
O 1.07 0.16 -1.05
N 3.65 0.78 -4.16
H -1.97 3.00 1.16
C -0.82 0.51 0.28
H -3.73 3.13 1.30
N 0.41 -1.55 0.35
H -3.03 2.35 -0.12
C -1.53 -1.26 1.75

**CCC(=N)CCc1ccccc1, C11H15N**

Rotational constants (GHz): 1.466, 0.667, 0.616

27
CCC(=N)CCc1ccccc1
H -2.07 2.09 1.46
C 1.04 -0.67 0.73
C -1.35 0.82 -1.64
H 2.86 2.13 0.14
C 2.98 0.34 -1.02
C 2.49 1.13 0.01
H -3.16 -0.07 -0.88
H 1.14 1.24 1.68
N -1.71 1.18 1.72
H -0.07 -0.64 2.56
H 2.88 -1.59 -1.98
C -0.05 -1.20 1.63
H -2.18 -1.57 1.57
H -1.41 -1.60 -0.01
H -3.00 1.65 -0.51
H -0.78 -0.10 -1.73
H -0.65 1.61 -1.38
C -2.45 0.71 -0.58
C -1.87 0.35 0.76
H -1.78 1.05 -2.62
H 1.17 -2.47 -0.43
H 3.72 0.72 -1.70
H 0.13 -2.25 1.86
C 2.50 -0.96 -1.18
C -1.43 -1.08 0.96
C 1.54 -1.46 -0.31
C 1.53 0.63 0.88

**N#C[C@@H](CC(=O)O)c1ccc(N)cc1, C10H10N2O2**

Rotational constants (GHz): 0.920, 0.482, 0.365

24
N#C[C@@H](CC(=O)O)c1ccc(N)cc1
C 2.80 -0.35 0.81
C 0.05 0.39 1.43
H 0.87 -2.36 0.49
C -1.32 1.71 -0.59
H -0.53 -3.48 -2.40
C -1.11 1.10 1.72
C 0.53 0.32 0.12
H -3.07 2.76 1.95
C 0.64 -2.24 -1.63
H 2.34 -2.58 -0.45
N -2.99 2.44 1.00
H 0.58 -0.10 2.23
H -3.23 3.16 0.34
O -0.09 -3.37 -1.55
H 2.17 -0.15 -1.16
H -1.85 2.22 -1.39
C 1.76 -0.50 -0.22
C -1.80 1.77 0.71
H -1.47 1.14 2.74
C 1.43 -1.99 -0.37
N 3.60 -0.26 1.63
H 0.19 0.94 -1.90
O 0.67 -1.56 -2.62
C -0.17 0.99 -0.88